## Isomers, calculated (gas phase, 298.15 K)

### C17H13N3S (±4 kJ/mol)

isomer: enthalpy above the lowest of these (kJ/mol)
c1ccc(NCc2ccc3ccc4snnc4c3c2)cc1: 0.0
c1ccc2c(CSc3ccc4cnncc4c3)c[nH]c2c1: 34.9

### C18H15N3O3 (±4 kJ/mol)

C=Cc1cc(C(=O)Nc2ccc(C#N)cn2)ccc1C(=O)CCO: 0.0
O=C(CCCCc1cccc2oncc12)c1ccc2onnc2c1: 200.9

### C4H8O4Si (±1.7 kJ/mol)

O=C(O)COC(=O)C[SiH3]: 42.7
O=C(O)C[C@H]([SiH3])C(=O)O: 0.0
CC(=O)OOC(=O)C[SiH3]: 287.9

### C9H14O2S (±0.9 kJ/mol)

O=C(O)[C@H]1CCC[C@H]2CCS[C@@H]21: 0.7
O=C(O)[C@H]1CCC[C@@H]2CCS[C@H]21: 6.3
O=C(O)[C@H]1CCC[C@@H]2CCS[C@@H]21: 0.0
O=C(O)[C@H]1CCC[C@H]2CCS[C@H]21: 1.9

### C7H10BrNO (±0.8 kJ/mol)

O=C(CC1CCC1)/N=C\Br: 0.0
O=C(CC1CCC1)/N=C/Br: 10.0

### C10H16BrN5O2S2 (±1.3 kJ/mol)

COC(=O)[C@H]1C[C@](Sc2nsnc2Br)(N(C)CCN)N1: 0.0
COC(=O)[C@H]1C[C@@](Sc2nsnc2Br)(N(C)CCN)N1: 4.1